Vibrations, computed (gas phase, harmonic):

O=C1N[C@@H](F)[C@H]1CCl, C4H5ClFNO

Harmonic vibrations (cm^-1): 71, 80, 138, 236, 264, 398, 486, 517, 592, 652, 766, 792, 848, 926, 989, 1025, 1094, 1141, 1174, 1197, 1223, 1298, 1323, 1378, 1390, 1405, 1491, 1876, 3104, 3111, 3135, 3170, 3626
Zero-point energy: 244.7 kJ/mol
Entropy at 298.15 K (vibrations below 60 cm^-1 counted as 60): 370.1 J/(mol K)
Rotational constants (GHz): 2.860, 1.168, 0.894

O=C1N[C@@H](F)[C@H]1Cc1ccccc1, C10H10FNO

Harmonic vibrations (cm^-1): 27, 60, 72, 82, 162, 191, 262, 358, 391, 411, 471, 486, 517, 547, 614, 629, 684, 712, 761, 772, 829, 843, 861, 918, 949, 988, 991, 1006, 1019, 1026, 1050, 1073, 1109, 1139, 1166, 1173, 1199, 1201, 1218, 1234, 1314, 1327, 1334, 1361, 1387, 1391, 1402, 1488, 1492, 1534, 1633, 1654, 1874, 3056, 3086, 3111, 3128, 3165, 3181, 3190, 3198, 3208, 3625
Zero-point energy: 480.5 kJ/mol
Entropy at 298.15 K (vibrations below 60 cm^-1 counted as 60): 441.4 J/(mol K)
Rotational constants (GHz): 1.823, 0.456, 0.393

O=C1N[C@@H](F)[C@H]1[N+](=O)[O-], C3H3FN2O3

Harmonic vibrations (cm^-1): 48, 87, 152, 164, 342, 422, 460, 508, 555, 604, 715, 770, 858, 868, 979, 1026, 1054, 1127, 1172, 1194, 1314, 1326, 1386, 1396, 1411, 1622, 1904, 3133, 3172, 3628
Zero-point energy: 199.8 kJ/mol
Entropy at 298.15 K (vibrations below 60 cm^-1 counted as 60): 369.8 J/(mol K)
Rotational constants (GHz): 2.343, 1.685, 1.198

O=C1N[C@@H](F)[C@H]1c1ccccc1, C9H8FNO

Harmonic vibrations (cm^-1): 24, 71, 85, 127, 233, 276, 404, 409, 413, 484, 502, 529, 628, 631, 700, 708, 756, 794, 836, 856, 929, 934, 987, 995, 1007, 1020, 1027, 1054, 1101, 1113, 1163, 1174, 1191, 1205, 1220, 1310, 1321, 1349, 1376, 1392, 1398, 1490, 1537, 1634, 1656, 1876, 3094, 3116, 3174, 3180, 3190, 3200, 3210, 3624
Zero-point energy: 405.0 kJ/mol
Entropy at 298.15 K (vibrations below 60 cm^-1 counted as 60): 413.2 J/(mol K)
Rotational constants (GHz): 1.779, 0.653, 0.599

O=C1N[C@@H](O)[C@@H]1Br, C3H4BrNO2

Harmonic vibrations (cm^-1): 89, 141, 199, 280, 365, 459, 486, 561, 598, 741, 829, 921, 966, 1040, 1116, 1162, 1168, 1211, 1290, 1314, 1383, 1448, 1879, 3129, 3141, 3616, 3810
Zero-point energy: 199.4 kJ/mol
Entropy at 298.15 K (vibrations below 60 cm^-1 counted as 60): 355.7 J/(mol K)
Rotational constants (GHz): 2.580, 1.293, 0.917

O=C1N[C@@H](O)[C@@H]1C(F)F, C4H5F2NO2

Harmonic vibrations (cm^-1): 69, 98, 126, 172, 291, 334, 384, 453, 487, 543, 559, 658, 732, 752, 938, 945, 973, 1062, 1116, 1128, 1170, 1174, 1195, 1286, 1300, 1353, 1391, 1407, 1421, 1454, 1870, 3112, 3121, 3137, 3617, 3813
Zero-point energy: 261.0 kJ/mol
Entropy at 298.15 K (vibrations below 60 cm^-1 counted as 60): 379.7 J/(mol K)
Rotational constants (GHz): 2.028, 1.516, 1.041